## Calculated reaction enthalpies from bond strengths (isolated molecules, 298.15 K, bond dissociation enthalpies in kcal/mol, from a machine-learned potential, ±0.5 kcal/mol)

Oc1cc(Br)no1 + hydrogen sulfide, S -> Sc1cc(Br)no1 + water, O; broken C-O in Oc1cc(Br)no1 119.1, S-H in hydrogen sulfide, S 90.9; formed C-S in Sc1cc(Br)no1 93.2, O-H in water, O 118.6; ΔH 210.0 - 211.8 = -1.8 kcal/mol